Calculated acidities (isolated molecules, 298.15 K, ±2 kJ/mol)

NCc1ccc(C(F)F)o1:

{"ion_formed": "[NH-]Cc1ccc(C(F)F)o1", "atom": "N", "deprotonation_enthalpy_kj_per_mol": 1614.6}

NCc1ccc(CN)o1:

{"ion_formed": "[NH-]Cc1ccc(CN)o1", "atom": "N", "deprotonation_enthalpy_kj_per_mol": 1636.5}

NCc1ccc(CO)o1:

{"ion_formed": "NCc1ccc(C[O-])o1", "atom": "O", "deprotonation_enthalpy_kj_per_mol": 1543.0}
{"ion_formed": "[NH-]Cc1ccc(CO)o1", "atom": "N", "deprotonation_enthalpy_kj_per_mol": 1625.9}

NCc1ccc(Cl)o1:

{"ion_formed": "[NH-]Cc1ccc(Cl)o1", "atom": "N", "deprotonation_enthalpy_kj_per_mol": 1629.1}